Electron affinities of radicals (calculated, gas phase, 298.15 K, machine-learned potential, ±0.5 kcal/mol):

| radical | anion | electron affinity (kcal/mol) |
| --- | --- | --- |
| CSCOC(=O)[CH]C#N | CSCOC(=O)[CH-]C#N | 70.7 |